## Reaction enthalpies from bond strengths, calculated (isolated molecules, 298.15 K, bond dissociation enthalpies in kcal/mol, machine-learned potential, ±0.5 kcal/mol)

N#CCN=CCC1CC1 + hydrogen chloride, Cl -> N#CCCl + N=CCC1CC1: ΔH 7.4 kcal/mol
  broken: C-N in N#CCN=CCC1CC1 65.0, Cl-H in hydrogen chloride, Cl 103.0
  formed: C-Cl in N#CCCl 71.1, N-H in N=CCC1CC1 89.5

CC(=O)OC(N)C(=O)OCBr + methane, C -> methylamine, CN + CC(=O)OCC(=O)OCBr: ΔH 9.9 kcal/mol
  broken: N-C in CC(=O)OC(N)C(=O)OCBr 84.3, C-H in methane, C 104.7
  formed: N-C in methylamine, CN 84.2, C-H in CC(=O)OCC(=O)OCBr 94.9